# Computed conformers (isolated molecules, atoms numbered as in the SMILES, hydrogens last, ±0.4 kJ/mol)

## C1CO[C@H]2CNCNCC[C@@H]2C1

conformer: shape | energy above the lowest (kJ/mol)
- 1: C5 on C4 equatorial; C10 on C11 equatorial | 0.00
- 2: C5 on C4 equatorial; C10 on C11 equatorial | 12.86
- 3: C5 on C4 equatorial; C10 on C11 equatorial | 20.76
- 4: C5 on C4 equatorial; C10 on C11 equatorial | 26.24
- 5: differs in other angles | 28.68

## C1CO[C@H]2COC[C@H]2C1

- 1: C5 on C4 equatorial; C7 on C8 axial | 0.00
- 2: differs in other angles | 11.31

## C1CO[C@H]2COC[C@@H]2C1

- 1: C5 on C4 equatorial; C7 on C8 equatorial | 0.00
- 2: differs in other angles | 22.57

## C1CO[C@H]2COCC[C@@H]2C1

- 1: C5 on C4 equatorial; C8 on C9 equatorial; O3 on C4 equatorial; C10 on C9 equatorial | 0.00
- 2: differs in other angles | 23.35

## C1CO[C@H]2NC[C@H]2C1

- 1: differs in other angles | 0.00
- 2: differs in other angles | 0.77
- 3: differs in other angles | 13.26

19
C1CO[C@H]2NC[C@H]2C1 conformer 1, 0.00 kJ/mol
C -1.3727 -0.2786 -0.9415
C -1.5348 -0.8660 0.4464
O -0.2629 -1.1990 0.9817
C 0.5368 -0.0553 1.2510
N 1.9398 -0.3770 1.0605
C 1.8507 0.0504 -0.3579
C 0.6257 0.9003 0.0422
C -0.5916 1.0290 -0.8527
H -0.8435 -1.0079 -1.5574
H -2.3490 -0.1083 -1.3974
H -2.1055 -1.7917 0.4296
H -2.0511 -0.1574 1.1075
H 0.2670 0.3437 2.2323
H 2.1520 -1.3539 1.2196
H 2.7275 0.5796 -0.7253
H 1.5884 -0.7577 -1.0442
H 0.9677 1.8761 0.3826
H -0.2952 1.3784 -1.8435
H -1.2493 1.7953 -0.4336

19
C1CO[C@H]2NC[C@H]2C1 conformer 2, 0.77 kJ/mol
C -1.1029 1.0589 0.1891
C -0.5595 0.8038 1.5982
O 0.7386 0.2017 1.6302
C 1.0150 -0.6612 0.5725
N -0.0075 -1.6708 0.2753
C 0.0838 -1.3849 -1.1753
C 0.8533 -0.0874 -0.8530
C 0.0290 1.1892 -0.8224
H -1.7084 1.9654 0.2034
H -1.7548 0.2375 -0.1051
H -1.2549 0.1795 2.1605
H -0.4316 1.7441 2.1322
H 2.0050 -1.0639 0.7888
H 0.1997 -2.6152 0.5672
H -0.8855 -1.2754 -1.6641
H 0.6871 -2.1002 -1.7365
H 1.7801 0.0494 -1.4050
H 0.6790 2.0204 -0.5403
H -0.3655 1.4092 -1.8158

19
C1CO[C@H]2NC[C@H]2C1 conformer 3, 13.26 kJ/mol
C -1.4198 1.0621 0.6577
C -0.2776 0.9356 1.6801
O 0.3679 -0.3257 1.5762
C 1.0843 -0.3659 0.3670
N 1.1789 -1.7020 -0.1955
C 0.8054 -1.1960 -1.5384
C 0.2916 0.0957 -0.8749
C -1.1843 0.1188 -0.5274
H -1.4795 2.0963 0.3141
H -2.3730 0.8240 1.1284
H 0.4596 1.7341 1.5340
H -0.6444 1.0075 2.7004
H 2.0457 0.1473 0.5034
H 2.0769 -2.1559 -0.1150
H 0.0671 -1.8124 -2.0510
H 1.6533 -1.0185 -2.2022
H 0.6186 1.0310 -1.3262
H -1.4828 -0.8912 -0.2458
H -1.7880 0.4153 -1.3851

## C1CO[C@H]2OC[C@@H]2C1

- 1: O5 on C4 equatorial; C6 on C7 equatorial | 0.00
- 2: differs in other angles | 12.72

18
C1CO[C@H]2OC[C@@H]2C1 conformer 1, 0.00 kJ/mol
C -0.4244 0.7045 -1.4507
C -0.1273 -0.7918 -1.6756
O 0.8676 -1.3509 -0.7994
C 0.4033 -1.0302 0.4670
O 1.1983 -1.2986 1.6167
C 0.6602 -0.0564 2.1912
C 0.3849 0.4384 0.7629
C -0.7538 1.0850 0.0116
H 0.4479 1.2805 -1.7646
H -1.2443 0.9727 -2.1188
H 0.2463 -0.9475 -2.6835
H -1.0529 -1.3669 -1.5576
H -0.5896 -1.4929 0.6071
H 1.4084 0.4639 2.7810
H -0.2286 -0.2694 2.7873
H 1.3322 0.8321 0.3921
H -1.7133 0.6604 0.3147
H -0.8150 2.1671 0.1188

18
C1CO[C@H]2OC[C@@H]2C1 conformer 2, 12.72 kJ/mol
C 0.6229 -1.3655 0.6931
C -0.6067 -0.8758 1.4790
O -1.6715 -0.3730 0.6438
C -1.1024 0.1761 -0.4955
O -1.6226 1.3990 -1.0387
C -0.2466 1.7451 -1.3987
C 0.2411 0.8088 -0.2848
C 1.3138 -0.2473 -0.1446
H 0.3012 -2.1724 0.0341
H 1.3190 -1.8023 1.4092
H -0.3145 -0.1014 2.1927
H -1.0410 -1.7009 2.0376
H -1.1028 -0.5720 -1.3018
H -0.0157 1.4005 -2.4088
H -0.0634 2.8109 -1.3020
H 0.1626 1.3838 0.6378
H 1.6250 -0.6459 -1.1103
H 2.2017 0.1323 0.3581